Calculated acidities (gas phase, 298.15 K, from a machine-learned potential, ±2 kJ/mol)

Clc1ccc(-c2ccn[nH]2)cc1:

ion formed: atom; deprotonation enthalpy (kJ/mol)
Clc1ccc(-c2ccn[n-]2)cc1: N; 1431

FC(F)(F)Oc1cc(Br)n[nH]1:

FC(F)(F)Oc1cc(Br)n[n-]1: N; 1381

FC(F)(F)Oc1cc[nH]n1:

FC(F)(F)Oc1cc[n-]n1: N; 1434

FC(F)(F)c1cc(-c2cccs2)[nH]n1:

FC(F)(F)c1cc(-c2cccs2)[n-]n1: N; 1389